# Computed reaction enthalpies from bond strengths (isolated molecules, 298.15 K, bond dissociation enthalpies in kJ/mol, ±2 kJ/mol)

C=CCC=COC(C)=O + hydrogen peroxide, OO → C=CCC(O)=COC(C)=O + water, O
Broken: C-H in C=CCC=COC(C)=O 465.8, O-O in hydrogen peroxide, OO 209.5
Formed: C-O in C=CCC(O)=COC(C)=O 466.5, H-O in water, O 496.4
ΔH = 675.3 - 962.9 = -287.6 kJ/mol

C=CCC=CSC + water, O → C=CCC=CO + methanethiol, CS
Broken: C-S in C=CCC=CSC 356.7, O-H in water, O 496.4
Formed: C-O in C=CCC=CO 460.2, S-H in methanethiol, CS 360.3
ΔH = 853.1 - 820.5 = 32.6 kJ/mol